Geometry, calculated (isolated molecules, Å, at the energy minimum)

**Cc1cccc(O[C@H](C)Br)c1NN, C9H13BrN2O**

Rotational constants (GHz): 0.943, 0.421, 0.339

26
C9H13BrN2O
C 0.30 -1.60 3.55
C 0.18 0.78 -1.89
H 1.36 -1.83 3.62
H -2.96 -1.23 -1.57
H -2.79 -0.28 -0.24
O 0.53 -1.04 1.27
C 0.75 -0.09 0.28
H 2.85 2.41 -0.55
H -1.60 1.20 -3.02
C 2.04 1.71 -0.62
C -0.62 0.74 -3.16
C 0.11 -0.55 2.49
H -0.06 -1.23 4.51
N -2.38 -0.52 -1.14
N -1.09 -1.09 -0.94
H -1.07 -1.67 -0.11
Br -1.83 -0.06 2.42
C 1.22 1.69 -1.75
H -0.80 -0.30 -3.46
H 1.42 2.38 -2.56
H 0.58 0.41 2.72
H -0.09 1.25 -3.96
C 1.81 0.80 0.40
H 2.44 0.76 1.27
H -0.24 -2.50 3.28
C -0.08 -0.12 -0.84

**Cc1cccc(O[C@H](C)CN)c1F, C10H14FNO**

Rotational constants (GHz): 1.368, 0.535, 0.428

27
C10H14FNO
H 1.27 -0.79 -3.72
H -2.25 -2.16 2.01
H -0.17 -3.20 1.04
C 1.34 3.19 -1.25
C -1.65 -1.33 2.39
O -1.08 -0.83 0.16
C 0.14 1.10 -0.58
H 2.01 3.27 -0.39
C 0.41 -2.33 1.34
H 1.96 1.56 -3.37
H 0.87 -2.54 2.30
H 1.20 -2.17 0.61
H -0.16 -1.93 -2.02
H -1.26 -1.63 3.36
H -2.01 0.59 2.95
H 0.09 -0.24 1.76
C 0.16 -0.90 -1.89
C 1.34 1.06 -2.63
N -2.53 -0.18 2.57
C 0.94 1.77 -1.50
C -0.25 -0.23 -0.74
F -0.28 1.77 0.51
H -2.86 0.12 1.66
C 0.95 -0.26 -2.83
H 0.47 3.81 -1.04
H 1.85 3.60 -2.12
C -0.49 -1.12 1.44

**Cc1cccc(OC(F)(F)F)c1/C(C#N)=C/c1nnno1, C12H7F3N4O2**

Rotational constants (GHz): 0.414, 0.251, 0.176

28
C12H7F3N4O2
F -2.53 -3.18 0.45
C 0.55 -0.41 -0.30
C 1.67 -1.45 -2.15
C 1.45 1.15 1.40
H -0.47 -3.63 -0.68
C 2.26 0.93 -1.59
N -1.10 4.11 2.96
C 0.06 -2.72 -0.89
H 1.14 -3.49 -2.56
H -1.68 1.04 0.04
N -2.24 4.08 2.45
H 2.77 0.87 -2.55
C -0.87 1.38 0.66
H 3.01 1.09 -0.82
C -2.30 -1.91 0.80
H 1.61 1.80 -1.61
C 0.97 -2.63 -1.93
H 2.37 -1.39 -2.97
C -1.21 2.50 1.51
N 2.40 1.41 2.00
C -0.15 -1.60 -0.09
F -2.81 -1.15 -0.18
C 1.48 -0.33 -1.34
O -0.35 3.06 2.35
F -2.95 -1.66 1.91
N -2.38 3.08 1.52
C 0.32 0.75 0.60
O -1.00 -1.66 1.02